Calculated isomers (gas phase, 298.15 K, ±0.9 kJ/mol)

C8H11NO3:

isomer: relative enthalpy (kJ/mol)
NC(=O)/C=C(\CC(=O)O)C1CC1: 0.0
NC(=O)/C=C(/CC(=O)O)C1CC1: 19.0

C14H19NO2:

C=C[C@@H](OC/C=C/N(C)C)Oc1ccccc1: 0.0
C=C[C@@H](OC/C=C\N(C)C)Oc1ccccc1: 21.1

C10H16O:

C=CC(C=C)OC/C=C/CC: 0.0
C=CC(C=C)OC/C=C\CC: 6.6

C7H13N:

C1CC[C@@H]2N[C@@H]2CC1: 0.0
C1CC[C@@H]2N[C@H]2CC1: 63.0

C7H12:

C=CCCCC=C: 0.0
isopropenylcyclobutane, C=C(C)C1CCC1: 1.7
CCC#CC(C)C: 22.7

C6H9NS:

N[C@H]1C=C[C@H](S)C=C1: 0.0
N[C@H]1C=C[C@@H](S)C=C1: 1.2